# Acidities (calculated, isolated molecules, 298.15 K, ±0.02 eV)

## CSc1ccc(O)s1

ion formed	atom	deprotonation enthalpy (eV)
CSc1ccc([O-])s1	O	14.355

## O=[N+]([O-])CSCO

ion formed	atom	deprotonation enthalpy (eV)
O=[N+]([O-])[CH-]SCO	C	14.612

## C=CC1CCC=CC1S

ion formed	atom	deprotonation enthalpy (eV)
C=CC1CCC=CC1[S-]	S	15.124